Computed geometry and vibrations of O=[N+]([O-])[C@H]1C[C@H](C(F)(F)F)c2c(B(O)O)cc(Cl)c(Cl)c21, C10H7BCl2F3NO4 (gas phase, Å, at the energy minimum)

28
O=[N+]([O-])[C@H]1C[C@H](C(F)(F)F)c2c(B(O)O)cc(Cl)c(Cl)c21 C10H7BCl2F3NO4
C 1.16 -0.33 -0.81
F 1.16 -2.49 0.16
C -2.17 0.79 1.60
H -1.22 -2.24 -1.28
H -0.90 1.99 2.79
C 0.22 1.04 1.21
C -2.29 -0.05 0.49
H 1.88 0.43 -1.09
F 2.52 -1.04 1.00
F 2.91 -1.90 -0.94
O -2.56 -1.75 -3.15
C -1.15 -0.32 -0.26
Cl -3.79 -0.75 0.05
B 1.59 1.69 1.63
O 2.49 2.01 0.66
H 3.29 2.38 1.03
C 0.08 0.20 0.10
H 0.29 -0.10 -2.76
O 1.90 1.99 2.92
C -1.04 -1.18 -1.48
Cl -3.55 1.18 2.55
C 1.94 -1.44 -0.14
H 1.27 1.67 3.57
N -2.05 -0.82 -2.54
C -0.93 1.32 1.94
C 0.37 -0.88 -2.01
H 0.83 -1.75 -2.47
O -2.24 0.36 -2.75

Harmonic vibrations (cm^-1): 39, 48, 54, 59, 64, 70, 89, 122, 126, 154, 190, 199, 208, 261, 275, 288, 297, 324, 350, 361, 388, 445, 487, 506, 518, 532, 546, 569, 589, 604, 609, 645, 674, 683, 711, 750, 762, 780, 830, 851, 900, 917, 964, 980, 1002, 1012, 1026, 1039, 1063, 1152, 1176, 1207, 1216, 1221, 1230, 1265, 1292, 1302, 1307, 1328, 1358, 1383, 1398, 1402, 1406, 1445, 1490, 1495, 1605, 1620, 1628, 3088, 3126, 3127, 3151, 3179, 3848, 3890
Zero-point energy: 4.853 eV
Entropy at 298.15 K (vibrations below 60 cm^-1 counted as 60): 600.0 J/(mol K)
Rotational constants (GHz): 0.313, 0.241, 0.159